Calculated isomers of C11H16FN3O5S2 (gas phase, 298.15 K, ±1.3 kJ/mol)

isomer: enthalpy above the lowest of these (kJ/mol)
- NS(=O)(=O)[C@@H]1NCCC[C@H]1S(=O)(=O)COc1ccc(F)nc1: 7
- NS(=O)(=O)[C@@H]1NCCC[C@@H]1S(=O)(=O)COc1ccc(F)nc1: 0